Relaxed molecules, calculated positions (Å). Atoms in no particular order

atom x y z
O1 0.466 -0.098 -0.059
H2 -1.349 -0.453 0.837
C3 -2.394 1.776 -0.019
C4 -0.578 0.318 0.770
N5 3.101 -0.603 -2.452
H6 2.275 -2.863 -0.298
C7 1.934 -1.867 -0.526
H8 -3.108 0.975 0.126
H9 -0.374 2.391 0.112
C10 2.571 -1.159 -1.584
H11 0.470 -1.884 1.001
C12 0.936 -1.339 0.190
H13 -2.771 2.715 -0.392
F14 -0.073 0.486 2.043
C15 -1.106 1.606 0.252

SMILES: C=C[C@H](F)O/C=C\C#N

---

atom x y z
C1 0.777 -2.209 -3.007
O2 -0.843 0.028 3.093
H3 -1.923 -1.978 1.351
H4 0.989 1.730 2.656
O5 1.633 -0.014 0.544
C6 -0.840 0.828 0.687
C7 -0.060 -1.564 -2.005
H8 2.299 2.463 1.676
C9 -1.491 -0.329 -0.137
H10 1.808 -1.882 -2.895
S11 0.878 1.190 0.377
C12 -1.071 -0.075 1.920
C13 -0.705 -1.011 -1.151
H14 -2.450 -0.019 -0.552
H15 0.440 -1.961 -4.011
H16 0.661 3.173 1.631
N17 -1.644 -1.034 1.145
C18 1.234 2.256 1.735
H19 0.746 -3.292 -2.892
O20 0.958 1.935 -0.843
H21 -1.391 1.765 0.680

SMILES: CC#C[C@H]1NC(=O)[C@H]1S(C)(=O)=O

---

atom x y z
H1 2.779 2.702 0.917
H2 -1.967 -3.816 -0.895
C3 -1.082 -1.379 -0.541
O4 1.807 -1.208 1.162
C5 2.026 3.171 0.278
H6 1.087 1.358 1.813
H7 1.634 4.057 0.789
O8 -0.427 -2.458 -1.161
H9 -1.357 1.205 -0.010
H10 -1.761 -1.741 0.241
H11 -1.255 0.449 1.579
C12 0.349 1.790 1.126
C13 -0.671 0.754 0.708
H14 -0.769 -4.181 -2.157
C15 -0.037 -0.479 0.069
H16 -0.148 2.616 1.648
N17 0.600 -1.246 1.175
H18 -1.674 -0.815 -1.272
H19 -1.995 -2.924 -2.432
H20 2.487 3.472 -0.657
C21 -1.344 -3.390 -1.687
O22 0.993 2.266 -0.035
H23 0.724 -0.201 -0.659

SMILES: COCC[C@H](COC)N=O

---

atom x y z
H1 -1.599 -2.257 2.448
O2 -1.189 -0.183 2.657
H3 -1.556 -0.572 0.600
H4 0.012 2.179 -2.492
C5 -0.796 -1.532 2.420
C6 0.328 1.211 -2.873
H7 -0.168 1.018 -3.821
C8 0.833 0.316 -0.371
C9 -0.760 -0.546 1.335
H10 0.133 -1.827 2.891
S11 -0.158 -0.110 -1.748
C12 0.510 0.052 0.900
H13 1.218 0.288 1.685
H14 1.404 1.200 -3.027
H15 1.790 0.765 -0.608

SMILES: CS/C=C\[C@H]1CO1

---

atom x y z
C1 0.187 -3.832 0.510
H2 1.117 -3.603 -2.038
H3 -1.474 -1.924 -1.844
C4 0.258 -1.124 1.703
C5 0.059 0.891 0.666
H6 2.288 2.969 -0.525
H7 -0.674 3.414 2.522
C8 0.027 -2.642 -0.431
H9 -0.160 -0.014 -1.237
Si10 -0.055 2.691 0.237
N11 -0.028 -0.141 -0.251
H12 2.127 -2.605 -0.981
C13 -1.323 -2.751 -1.149
C14 0.090 -1.363 0.356
C15 1.155 -2.673 -1.468
H16 1.077 3.459 2.299
H17 0.376 -1.876 2.464
H18 -1.373 -3.678 -1.719
H19 -0.607 -3.850 1.256
H20 0.068 4.734 1.617
H21 1.243 4.196 -1.249
C22 0.120 3.663 1.817
C23 -1.703 3.049 -0.572
C24 0.238 0.283 1.894
H25 1.146 -3.795 1.028
H26 0.344 0.802 2.832
H27 -1.782 4.101 -0.849
H28 1.076 -1.845 -2.175
H29 -2.528 2.811 0.100
C30 1.306 3.144 -0.964
H31 -1.836 2.459 -1.481
H32 -2.142 -2.738 -0.430
H33 1.241 2.552 -1.878
H34 0.143 -4.761 -0.060

SMILES: CC(C)(C)c1ccc([Si](C)(C)C)[nH]1

---

atom x y z
O1 0.080 -0.545 -2.285
H2 0.175 0.246 -2.835
C3 0.175 -0.691 0.100
H4 0.731 -0.764 1.975
C5 0.920 -0.339 -1.187
Cl6 -1.357 -0.601 2.966
O7 1.211 1.825 -2.131
O8 1.172 -0.678 1.123
H9 2.070 0.787 0.543
O10 2.124 1.490 -0.132
H11 -0.585 1.215 0.743
H12 -2.426 -1.223 0.976
C13 1.426 1.101 -1.194
H14 -0.212 -1.706 -0.026
C15 -2.022 -0.277 1.324
H16 -2.831 0.431 1.472
C17 -0.976 0.264 0.375
H18 -1.480 0.454 -0.576
H19 1.801 -0.990 -1.237

SMILES: O=C(O)[C@H](O)[C@@H](O)CCCl

---

atom x y z
H1 4.652 0.077 0.952
C2 -0.776 -1.139 0.074
C3 1.859 0.739 -0.791
H4 -4.468 -0.861 -0.448
C5 3.652 0.218 0.577
H6 -3.184 -1.049 -1.655
C7 3.272 0.664 -0.657
H8 3.971 0.932 -1.435
C9 -0.281 0.235 0.545
H10 -0.682 -1.211 -1.008
H11 -0.671 2.052 0.064
H12 -3.235 0.410 -0.635
C13 1.204 0.355 0.348
H14 -0.146 -1.901 0.530
O15 -0.961 1.188 -0.242
H16 1.341 1.060 -1.680
S17 2.305 -0.099 1.584
S18 -2.461 -1.525 0.585
O19 -0.534 0.422 1.905
C20 -3.423 -0.657 -0.669
H21 -1.432 0.091 2.058

SMILES: CSCC(O)(O)c1cccs1

---

atom x y z
C1 0.584 -0.095 1.769
H2 1.478 0.659 -1.705
H3 2.548 -1.552 -1.678
O4 -0.569 2.270 -1.785
C5 -0.359 0.141 -0.717
H6 -1.993 0.430 1.449
H7 0.282 1.575 3.149
C8 0.855 -0.226 -1.567
H9 -0.210 -4.496 -0.467
H10 1.663 -0.092 1.916
H11 -1.153 2.857 -2.264
H12 -0.734 0.192 3.590
C13 -1.167 1.132 1.574
H14 -1.554 2.148 1.545
C15 -0.271 0.721 2.760
H16 -1.587 0.578 -2.426
C17 1.722 -1.351 -0.993
H18 0.237 -1.126 1.696
H19 0.511 -0.530 -2.558
H20 2.170 -1.042 -0.048
H21 -0.935 -0.770 -0.523
C22 -0.004 0.768 0.622
C23 0.338 -3.600 -0.614
C24 0.978 -2.591 -0.781
C25 -1.277 1.067 -1.499
H26 0.623 1.648 0.461
H27 -2.172 1.285 -0.909

SMILES: C#CCC[C@H](CO)C1CCC1